Calculated reaction enthalpies from bond strengths (gas phase, 298.15 K, bond dissociation enthalpies in kJ/mol, from a machine-learned potential, ±2 kJ/mol)

COC(=O)CC=CC(C)=O + O (water) → COC(=O)C(O)C=CC(C)=O + [H][H] (hydrogen): ΔH 80.7 kJ/mol
  broken: C-H in COC(=O)CC=CC(C)=O 336.5, O-H in O (water) 496.4
  formed: C-O in COC(=O)C(O)C=CC(C)=O 316.8, H-H in [H][H] (hydrogen) 435.4

COC(=O)CC=CC(C)C + Cl (hydrogen chloride) → COC(=O)CC=CCl + CCC (propane): ΔH 34.6 kJ/mol
  broken: C-C in COC(=O)CC=CC(C)C 416.9, Cl-H in Cl (hydrogen chloride) 431.1
  formed: C-Cl in COC(=O)CC=CCl 401.6, C-H in CCC (propane) 411.8

COC(=O)CC=CC1CC1 + CCl (chloromethane) → CC=CCC(=O)OC + ClC1CC1 (chlorocyclopropane): ΔH 4.6 kJ/mol
  broken: C-C in COC(=O)CC=CC1CC1 464.7, C-Cl in CCl (chloromethane) 349.7
  formed: C-C in CC=CCC(=O)OC 426.0, C-Cl in ClC1CC1 (chlorocyclopropane) 383.8